## Calculated vibrations (gas phase, harmonic)

### CN(C)[C@@H]1C=CCC[C@H]1N, C8H16N2

Vibrational wavenumbers, cm⁻¹: 70, 99, 188, 193, 230, 247, 256, 282, 320, 384, 399, 433, 452, 478, 523, 590, 678, 746, 837, 868, 900, 915, 964, 981, 997, 1053, 1067, 1072, 1080, 1104, 1122, 1133, 1171, 1191, 1204, 1242, 1260, 1275, 1305, 1307, 1335, 1375, 1386, 1406, 1417, 1439, 1447, 1473, 1484, 1492, 1500, 1505, 1508, 1522, 1640, 1696, 2952, 2954, 2968, 3016, 3019, 3034, 3065, 3072, 3081, 3082, 3121, 3130, 3148, 3170, 3492, 3582
Zero-point energy: 6.455 eV
Entropy at 298.15 K (vibrations below 60 cm^-1 counted as 60): 411.9 J/(mol K)
Rotational constants (GHz): 1.950, 1.085, 0.836

### CN(C)[C@@H]1C=CCC[C@@H]1Oc1ccccc1, C14H19NO

Vibrational wavenumbers, cm⁻¹: 24, 56, 60, 103, 121, 167, 174, 234, 250, 262, 271, 294, 347, 365, 399, 420, 431, 459, 484, 514, 566, 602, 625, 662, 686, 704, 763, 776, 806, 834, 870, 898, 900, 908, 948, 978, 989, 995, 997, 1005, 1015, 1045, 1067, 1080, 1096, 1099, 1104, 1116, 1126, 1170, 1184, 1188, 1192, 1222, 1224, 1260, 1278, 1322, 1328, 1338, 1351, 1358, 1376, 1378, 1391, 1402, 1436, 1445, 1471, 1480, 1486, 1490, 1493, 1500, 1513, 1528, 1532, 1634, 1651, 1706, 2949, 2981, 2997, 3031, 3035, 3046, 3061, 3068, 3073, 3096, 3109, 3130, 3156, 3179, 3182, 3189, 3202, 3210, 3218
Zero-point energy: 8.303 eV
Entropy at 298.15 K (vibrations below 60 cm^-1 counted as 60): 502.7 J/(mol K)
Rotational constants (GHz): 0.860, 0.371, 0.321

### CN(C)[C@@H]1C=CCC[C@H]1[Si](C)(C)C, C11H23NSi

Vibrational wavenumbers, cm⁻¹: 44, 75, 95, 110, 116, 160, 166, 174, 190, 193, 202, 217, 222, 229, 243, 254, 274, 337, 370, 386, 421, 465, 509, 575, 619, 667, 673, 687, 695, 702, 755, 760, 793, 840, 856, 862, 877, 890, 942, 957, 990, 1002, 1040, 1067, 1079, 1098, 1106, 1122, 1171, 1179, 1191, 1216, 1242, 1277, 1279, 1283, 1288, 1300, 1307, 1357, 1370, 1380, 1389, 1426, 1444, 1457, 1462, 1464, 1468, 1472, 1474, 1480, 1482, 1491, 1498, 1504, 1508, 1523, 1696, 2955, 2968, 2988, 3001, 3011, 3017, 3022, 3024, 3025, 3056, 3066, 3078, 3082, 3100, 3102, 3103, 3109, 3113, 3115, 3126, 3129, 3143, 3165
Zero-point energy: 8.721 eV
Entropy at 298.15 K (vibrations below 60 cm^-1 counted as 60): 534.8 J/(mol K)
Rotational constants (GHz): 0.821, 0.623, 0.439

### CN(C)[C@@H]1C=CCC[C@H]1c1ccc(C#N)cc1, C15H18N2

Vibrational wavenumbers, cm⁻¹: 27, 39, 50, 92, 104, 125, 160, 192, 224, 236, 245, 260, 272, 299, 368, 387, 407, 436, 455, 484, 501, 530, 553, 571, 586, 655, 679, 708, 745, 772, 827, 848, 852, 871, 892, 942, 968, 975, 987, 991, 1009, 1040, 1051, 1068, 1081, 1099, 1109, 1123, 1129, 1180, 1188, 1199, 1212, 1219, 1222, 1245, 1260, 1291, 1306, 1311, 1328, 1350, 1362, 1379, 1386, 1399, 1426, 1446, 1447, 1474, 1484, 1490, 1497, 1504, 1507, 1521, 1547, 1612, 1659, 1697, 2279, 2947, 2965, 3007, 3016, 3027, 3040, 3068, 3072, 3079, 3086, 3120, 3125, 3148, 3169, 3180, 3182, 3206, 3207
Zero-point energy: 8.127 eV
Entropy at 298.15 K (vibrations below 60 cm^-1 counted as 60): 526.4 J/(mol K)
Rotational constants (GHz): 0.909, 0.264, 0.232

### CN(C)[C@@H]1C=CCC[C@H]1c1ccc(F)cc1, C14H18FN

Vibrational wavenumbers, cm⁻¹: 41, 56, 69, 109, 118, 169, 222, 232, 250, 256, 269, 275, 356, 385, 393, 402, 424, 453, 460, 494, 546, 551, 584, 645, 680, 723, 737, 799, 831, 841, 848, 876, 892, 938, 953, 969, 976, 996, 1013, 1034, 1054, 1075, 1080, 1090, 1102, 1115, 1124, 1177, 1178, 1191, 1206, 1215, 1238, 1251, 1265, 1286, 1307, 1321, 1324, 1344, 1358, 1377, 1383, 1393, 1419, 1443, 1451, 1470, 1484, 1485, 1496, 1499, 1514, 1528, 1551, 1642, 1658, 1703, 2947, 2981, 3003, 3014, 3021, 3033, 3063, 3064, 3067, 3079, 3113, 3117, 3154, 3173, 3177, 3177, 3212, 3214
Zero-point energy: 7.952 eV
Entropy at 298.15 K (vibrations below 60 cm^-1 counted as 60): 501.5 J/(mol K)
Rotational constants (GHz): 0.967, 0.332, 0.285

### CN(C)[C@@H]1C=CCC[C@@H]1c1ccncc1, C13H18N2

Vibrational wavenumbers, cm⁻¹: 38, 78, 79, 116, 128, 210, 222, 236, 261, 304, 306, 335, 371, 387, 399, 466, 480, 507, 515, 619, 654, 660, 681, 754, 770, 792, 834, 881, 884, 902, 928, 967, 978, 984, 989, 1002, 1010, 1042, 1068, 1082, 1086, 1095, 1107, 1116, 1127, 1183, 1192, 1193, 1223, 1228, 1246, 1256, 1280, 1300, 1311, 1339, 1348, 1370, 1378, 1388, 1406, 1434, 1446, 1449, 1475, 1481, 1494, 1499, 1501, 1515, 1520, 1532, 1603, 1646, 1702, 2860, 2931, 2939, 3020, 3033, 3047, 3069, 3090, 3090, 3094, 3138, 3144, 3159, 3164, 3170, 3182, 3193, 3234
Zero-point energy: 7.870 eV
Entropy at 298.15 K (vibrations below 60 cm^-1 counted as 60): 477.2 J/(mol K)
Rotational constants (GHz): 0.861, 0.516, 0.416